## Bond dissociation enthalpies (calculated, isolated molecules, 298.15 K, ±2 kJ/mol)

### O=C(O)CCS(=O)(=O)O

bond	radicals formed	bond dissociation enthalpy (kJ/mol)
C-S	[CH2]CC(=O)O + O=[S](=O)O	340.8
C-C	[CH2]C(=O)O + [CH2]S(=O)(=O)O	385.1
O-S	O=C(O)CC[S](=O)=O + hydroxyl radical, [OH]	388.3
C-H	O=C(O)[CH]CS(=O)(=O)O + hydrogen atom, [H]	399.4
C-C	O=[C]O + [CH2]CS(=O)(=O)O	400.1
C-H	O=C(O)C[CH]S(=O)(=O)O + hydrogen atom, [H]	422.0
O-H	[O]S(=O)(=O)CCC(=O)O + hydrogen atom, [H]	466.7
C-O	O=[C]CCS(=O)(=O)O + hydroxyl radical, [OH]	471.5
O-H	[O]C(=O)CCS(=O)(=O)O + hydrogen atom, [H]	476.2

### CC(=O)CC(=O)C1CO1

bond	radicals formed	bond dissociation enthalpy (kJ/mol)
C-C	acetyl radical, C[C]=O + [CH2]C(=O)C1CO1	322.6
C-C	[CH2]C(C)=O + O=[C]C1CO1	335.7
C-C	methyl radical, [CH3] + O=[C]CC(=O)C1CO1	361.9
C-C	CC(=O)C[C]=O + [CH]1CO1	378.1
C-H	CC(=O)[CH]C(=O)C1CO1 + hydrogen atom, [H]	386.6
C-H	[CH2]C(=O)CC(=O)C1CO1 + hydrogen atom, [H]	403.5
C-H	CC(=O)CC(=O)[C]1CO1 + hydrogen atom, [H]	413.2
C-H	CC(=O)CC(=O)C1[CH]O1 + hydrogen atom, [H]	440.4

### O=C(CO)CC1CCC1

bond	radicals formed	bond dissociation enthalpy (kJ/mol)
C-H	O=C([CH]O)CC1CCC1 + hydrogen atom, [H]	338.5
C-C	O=[C]CC1CCC1 + [CH2]O	344.6
C-C	[CH2]C(=O)CO + [CH]1CCC1	355.6
C-C	O=[C]CO + [CH2]C1CCC1	360.0
C-O	[CH2]C(=O)CC1CCC1 + hydroxyl radical, [OH]	377.7
C-H	O=C([CH]C1CCC1)CO + hydrogen atom, [H]	379.9
C-H	O=C(CO)C[C]1CCC1 + hydrogen atom, [H]	410.7
C-H	O=C(CO)CC1C[CH]C1 + hydrogen atom, [H]	418.7
C-H	O=C(CO)CC1[CH]CC1 + hydrogen atom, [H]	420.6
O-H	[O]CC(=O)CC1CCC1 + hydrogen atom, [H]	450.1